**Calculated reaction enthalpies from bond strengths (gas phase, 298.15 K, bond dissociation enthalpies in kJ/mol, ±3 kJ/mol)**

O=C1OCC(Cc2ccccc2)C1S + N → Nc1ccccc1 + CC1COC(=O)C1S; broken C-C in O=C1OCC(Cc2ccccc2)C1S 433.0, N-H in N 448.6; formed C-N in Nc1ccccc1 434.9, C-H in CC1COC(=O)C1S 426.0; ΔH 881.6 - 860.9 = 20.7 kJ/mol

O=C1OCC(OC(F)(F)F)C1c1ccco1 + OO → O=C1OCC(OC(F)(F)F)C1O + Oc1ccco1; broken C-C in O=C1OCC(OC(F)(F)F)C1c1ccco1 452.3, O-O in OO 209.5; formed C-O in O=C1OCC(OC(F)(F)F)C1O 381.6, C-O in Oc1ccco1 493.6; ΔH 661.8 - 875.2 = -213.4 kJ/mol